**Calculated conformers (isolated molecules, atoms numbered as in the SMILES, hydrogens last, ±0.4 kJ/mol)**

**NNc1cncnc1S(=O)(=O)Nc1cccc(Sc2nnsn2)c1**

conformer: shape | energy above the lowest (kJ/mol)
1: H25-N1-N2-C3 -103°; N1-N2-C3-C4 -23°; N7-C8-S9-O10 171°; C8-S9-N12-C13 57°; S9-N12-C13-C14 -109°; hydrogen bond N2-H···O10 1.98 Å | 0.0
2: H25-N1-N2-C3 137°; N1-N2-C3-C4 -21°; N7-C8-S9-O10 -163°; C8-S9-N12-C13 -58°; S9-N12-C13-C14 -68°; hydrogen bond N2-H···O10 1.98 Å | 18.7
3: H25-N1-N2-C3 -76°; N1-N2-C3-C4 17°; N7-C8-S9-O10 71°; C8-S9-N12-C13 -59°; S9-N12-C13-C14 -67°; hydrogen bond N2-H···O11 2.00 Å | 19.5
4: H25-N1-N2-C3 -87°; N1-N2-C3-C4 -139°; N7-C8-S9-O10 -148°; C8-S9-N12-C13 -51°; S9-N12-C13-C14 137°; hydrogen bond N1-H···O10 2.12 Å | 22.6
5: H25-N1-N2-C3 -103°; N1-N2-C3-C4 -17°; N7-C8-S9-O10 150°; C8-S9-N12-C13 -72°; S9-N12-C13-C14 131°; hydrogen bond N2-H···O10 2.00 Å | 27.4

**NNc1cncs1**

1: H8-N1-N2-C3 -35°; N1-N2-C3-C4 -20° | 0.0
2: H8-N1-N2-C3 90°; N1-N2-C3-C4 133° | 2.2
3: H8-N1-N2-C3 -88°; N1-N2-C3-C4 153° | 3.8
4: H8-N1-N2-C3 -152°; N1-N2-C3-C4 14° | 6.1

**NNc1cnn(B(O)O)c1**

1: H11-N1-N2-C3 -84°; N1-N2-C3-C4 -163°; N5-N6-B7-O8 180°; N6-B7-O8-H15 180°; N6-B7-O9-H16 0°; hydrogen bond O9-H···N5 2.25 Å | 0.0
2: H11-N1-N2-C3 -88°; N1-N2-C3-C4 41°; N5-N6-B7-O8 0°; N6-B7-O8-H15 0°; N6-B7-O9-H16 180°; hydrogen bond O8-H···N5 2.25 Å | 3.9
3: H11-N1-N2-C3 -154°; N1-N2-C3-C4 -167°; N5-N6-B7-O8 0°; N6-B7-O8-H15 0°; N6-B7-O9-H16 180°; hydrogen bond O8-H···N5 2.23 Å | 4.2
4: H11-N1-N2-C3 -87°; N1-N2-C3-C4 -36°; N5-N6-B7-O8 0°; N6-B7-O8-H15 0°; N6-B7-O9-H16 -180°; hydrogen bond O8-H···N5 2.24 Å | 6.1